## Conformers (computed, isolated molecules, atoms numbered as in the SMILES, hydrogens last, machine-learned potential, ±0.004 eV)

### C=C[C@H](C#N)O/C=C\OC

conformer: shape | energy above the lowest (eV)
- 1: C1-C2-C3-C4 -5°; C2-C3-O6-C7 -176°; C3-O6-C7-C8 12°; C7-C8-O9-C10 -140° | 0.000
- 2: C1-C2-C3-C4 -3°; C2-C3-O6-C7 -165°; C3-O6-C7-C8 -133°; C7-C8-O9-C10 14° | 0.056
- 3: C1-C2-C3-C4 0°; C2-C3-O6-C7 61°; C3-O6-C7-C8 133°; C7-C8-O9-C10 -17° | 0.070
- 4: C1-C2-C3-C4 -4°; C2-C3-O6-C7 63°; C3-O6-C7-C8 -156°; C7-C8-O9-C10 -164° | 0.076
- 5: C1-C2-C3-C4 -1°; C2-C3-O6-C7 65°; C3-O6-C7-C8 156°; C7-C8-O9-C10 -160° | 0.082

### C=C[C@H](C#N)O/C=C/Oc1ccccc1

- 1: C1-C2-C3-C4 -3°; C2-C3-O6-C7 -170°; C3-O6-C7-C8 2°; C7-C8-O9-C10 134°; C8-O9-C10-C11 -17° | 0.000
- 2: C1-C2-C3-C4 -118°; C2-C3-O6-C7 -174°; C3-O6-C7-C8 -112°; C7-C8-O9-C10 -140°; C8-O9-C10-C11 -157° | 0.049
- 3: C1-C2-C3-C4 -117°; C2-C3-O6-C7 -176°; C3-O6-C7-C8 -127°; C7-C8-O9-C10 -10°; C8-O9-C10-C11 107° | 0.118
- 4: C1-C2-C3-C4 -117°; C2-C3-O6-C7 -178°; C3-O6-C7-C8 -128°; C7-C8-O9-C10 -15°; C8-O9-C10-C11 -67° | 0.119
- 5: C1-C2-C3-C4 -3°; C2-C3-O6-C7 -165°; C3-O6-C7-C8 -6°; C7-C8-O9-C10 4°; C8-O9-C10-C11 85° | 0.123

### C=C[C@H](C#N)O/C=C\Oc1ccccc1

- 1: C1-C2-C3-C4 -5°; C2-C3-O6-C7 -180°; C3-O6-C7-C8 22°; C7-C8-O9-C10 -144°; C8-O9-C10-C11 30° | 0.000
- 2: C1-C2-C3-C4 -117°; C2-C3-O6-C7 176°; C3-O6-C7-C8 24°; C7-C8-O9-C10 -144°; C8-O9-C10-C11 32° | 0.011
- 3: C1-C2-C3-C4 -2°; C2-C3-O6-C7 64°; C3-O6-C7-C8 -150°; C7-C8-O9-C10 -147°; C8-O9-C10-C11 25° | 0.046
- 4: C1-C2-C3-C4 111°; C2-C3-O6-C7 177°; C3-O6-C7-C8 -150°; C7-C8-O9-C10 41°; C8-O9-C10-C11 -145° | 0.063
- 5: C1-C2-C3-C4 -4°; C2-C3-O6-C7 -168°; C3-O6-C7-C8 -147°; C7-C8-O9-C10 149°; C8-O9-C10-C11 154° | 0.065

### C=C[C@H](C#N)O/C=C/[N+](=O)[O-]

- 1: C1-C2-C3-C4 -2°; C2-C3-O6-C7 -166°; C3-O6-C7-C8 -3°; C7-C8-N9-O10 -179° | 0.000
- 2: C1-C2-C3-C4 1°; C2-C3-O6-C7 62°; C3-O6-C7-C8 -180°; C7-C8-N9-O10 180° | 0.022
- 3: C1-C2-C3-C4 -117°; C2-C3-O6-C7 -168°; C3-O6-C7-C8 -2°; C7-C8-N9-O10 2° | 0.022
- 4: C1-C2-C3-C4 -1°; C2-C3-O6-C7 -166°; C3-O6-C7-C8 -174°; C7-C8-N9-O10 -179° | 0.051
- 5: C1-C2-C3-C4 -113°; C2-C3-O6-C7 -78°; C3-O6-C7-C8 1°; C7-C8-N9-O10 -1° | 0.051

### C=C[C@H](C#N)O/C=C/c1ccc(F)cc1

- 1: C1-C2-C3-C4 -4°; C2-C3-O6-C7 -166°; C3-O6-C7-C8 -3°; C7-C8-C9-C10 -157° | 0.000
- 2: C1-C2-C3-C4 125°; C2-C3-O6-C7 -167°; C3-O6-C7-C8 -5°; C7-C8-C9-C10 151° | 0.015
- 3: C1-C2-C3-C4 -3°; C2-C3-O6-C7 63°; C3-O6-C7-C8 -169°; C7-C8-C9-C10 -163° | 0.025
- 4: C1-C2-C3-C4 -4°; C2-C3-O6-C7 -172°; C3-O6-C7-C8 157°; C7-C8-C9-C10 -22° | 0.042
- 5: C1-C2-C3-C4 -12°; C2-C3-O6-C7 67°; C3-O6-C7-C8 2°; C7-C8-C9-C10 -26° | 0.057